## Calculated bond lengths and angles (gas phase, atoms numbered as in the SMILES, hydrogens last)

### C=C(NC(C)=O)c1nc([N+](=O)[O-])no1

{"bond": "C1=C2", "length_angstrom": 1.341}
{"bond": "C2-N3", "length_angstrom": 1.395}
{"bond": "N3-C4", "length_angstrom": 1.376}
{"bond": "C4-C5", "length_angstrom": 1.507}
{"bond": "C4=O6", "length_angstrom": 1.213}
{"bond": "C2-C7", "length_angstrom": 1.459}
{"bond": "C7:N8", "length_angstrom": 1.302}
{"bond": "N8:C9", "length_angstrom": 1.355}
{"bond": "C9-N10", "length_angstrom": 1.459}
{"bond": "N10=O11", "length_angstrom": 1.218}
{"bond": "N10-O12", "length_angstrom": 1.217}
{"bond": "C9:N13", "length_angstrom": 1.300}
{"bond": "N13:O14", "length_angstrom": 1.391}
{"bond": "O14:C7", "length_angstrom": 1.340}

{"angle": "C1-C2-N3", "value_degrees": 128.1}
{"angle": "C1-C2-C7", "value_degrees": 120.7}
{"angle": "N3-C2-C7", "value_degrees": 111.2}
{"angle": "C2-N3-C4", "value_degrees": 126.1}
{"angle": "N3-C4-C5", "value_degrees": 114.0}
{"angle": "N3-C4-O6", "value_degrees": 122.8}
{"angle": "C5-C4-O6", "value_degrees": 123.2}
{"angle": "C2-C7-N8", "value_degrees": 126.2}
{"angle": "C2-C7-O14", "value_degrees": 120.4}
{"angle": "N8-C7-O14", "value_degrees": 113.4}
{"angle": "C7-N8-C9", "value_degrees": 100.8}
{"angle": "N8-C9-N10", "value_degrees": 122.4}
{"angle": "N8-C9-N13", "value_degrees": 117.1}
{"angle": "N10-C9-N13", "value_degrees": 120.6}

### C=CCCC(=O)CCCO

{"bond": "C1=C2", "length_angstrom": 1.332}
{"bond": "C2-C3", "length_angstrom": 1.500}
{"bond": "C3-C4", "length_angstrom": 1.517}
{"bond": "C4-C5", "length_angstrom": 1.512}
{"bond": "C5=O6", "length_angstrom": 1.216}
{"bond": "C5-C7", "length_angstrom": 1.509}
{"bond": "C7-C8", "length_angstrom": 1.537}
{"bond": "C8-C9", "length_angstrom": 1.526}
{"bond": "C9-O10", "length_angstrom": 1.414}

{"angle": "C1-C2-C3", "value_degrees": 126.5}
{"angle": "C2-C3-C4", "value_degrees": 115.0}
{"angle": "C3-C4-C5", "value_degrees": 113.9}
{"angle": "C4-C5-O6", "value_degrees": 121.7}
{"angle": "C4-C5-C7", "value_degrees": 117.6}
{"angle": "O6-C5-C7", "value_degrees": 120.7}
{"angle": "C5-C7-C8", "value_degrees": 111.6}
{"angle": "C7-C8-C9", "value_degrees": 113.1}
{"angle": "C8-C9-O10", "value_degrees": 112.5}

### CCOc1ccc(/N=C\c2nnoc2N[C@@H]2CCCCCS2)cc1

{"bond": "C1-C2", "length_angstrom": 1.508}
{"bond": "C2-O3", "length_angstrom": 1.420}
{"bond": "O3-C4", "length_angstrom": 1.359}
{"bond": "C4:C5", "length_angstrom": 1.393}
{"bond": "C5:C6", "length_angstrom": 1.397}
{"bond": "C6:C7", "length_angstrom": 1.391}
{"bond": "C7-N8", "length_angstrom": 1.408}
{"bond": "N8=C9", "length_angstrom": 1.279}
{"bond": "C9-C10", "length_angstrom": 1.455}
{"bond": "C10:N11", "length_angstrom": 1.377}
{"bond": "N11:N12", "length_angstrom": 1.238}
{"bond": "N12:O13", "length_angstrom": 1.491}
{"bond": "O13:C14", "length_angstrom": 1.320}
{"bond": "C14-N15", "length_angstrom": 1.346}
{"bond": "N15-C16", "length_angstrom": 1.446}
{"bond": "C16-C17", "length_angstrom": 1.522}
{"bond": "C17-C18", "length_angstrom": 1.527}
{"bond": "C18-C19", "length_angstrom": 1.536}
{"bond": "C19-C20", "length_angstrom": 1.530}
{"bond": "C20-C21", "length_angstrom": 1.522}
{"bond": "C21-S22", "length_angstrom": 1.811}
{"bond": "C7:C23", "length_angstrom": 1.401}
{"bond": "C23:C24", "length_angstrom": 1.383}
{"bond": "C24:C4", "length_angstrom": 1.398}
{"bond": "C14:C10", "length_angstrom": 1.393}
{"bond": "S22-C16", "length_angstrom": 1.833}

{"angle": "C1-C2-O3", "value_degrees": 107.1}
{"angle": "C2-O3-C4", "value_degrees": 117.5}
{"angle": "O3-C4-C5", "value_degrees": 124.7}
{"angle": "O3-C4-C24", "value_degrees": 115.8}
{"angle": "C5-C4-C24", "value_degrees": 119.5}
{"angle": "C4-C5-C6", "value_degrees": 119.7}
{"angle": "C5-C6-C7", "value_degrees": 120.9}
{"angle": "C6-C7-N8", "value_degrees": 120.1}
{"angle": "C6-C7-C23", "value_degrees": 118.8}
{"angle": "N8-C7-C23", "value_degrees": 121.0}
{"angle": "C7-N8-C9", "value_degrees": 120.0}
{"angle": "N8-C9-C10", "value_degrees": 131.6}
{"angle": "C9-C10-N11", "value_degrees": 117.4}
{"angle": "C9-C10-C14", "value_degrees": 137.3}

### CNc1cc2ccccc2cc1OC

{"bond": "C1-N2", "length_angstrom": 1.442}
{"bond": "N2-C3", "length_angstrom": 1.377}
{"bond": "C3:C4", "length_angstrom": 1.374}
{"bond": "C4:C5", "length_angstrom": 1.419}
{"bond": "C5:C6", "length_angstrom": 1.414}
{"bond": "C6:C7", "length_angstrom": 1.374}
{"bond": "C7:C8", "length_angstrom": 1.409}
{"bond": "C8:C9", "length_angstrom": 1.374}
{"bond": "C9:C10", "length_angstrom": 1.412}
{"bond": "C10:C11", "length_angstrom": 1.423}
{"bond": "C11:C12", "length_angstrom": 1.365}
{"bond": "C12-O13", "length_angstrom": 1.363}
{"bond": "O13-C14", "length_angstrom": 1.414}
{"bond": "C12:C3", "length_angstrom": 1.434}
{"bond": "C10:C5", "length_angstrom": 1.415}

{"angle": "C1-N2-C3", "value_degrees": 120.0}
{"angle": "N2-C3-C4", "value_degrees": 123.9}
{"angle": "N2-C3-C12", "value_degrees": 117.4}
{"angle": "C4-C3-C12", "value_degrees": 118.7}
{"angle": "C3-C4-C5", "value_degrees": 121.3}
{"angle": "C4-C5-C6", "value_degrees": 121.8}
{"angle": "C4-C5-C10", "value_degrees": 119.4}
{"angle": "C6-C5-C10", "value_degrees": 118.8}
{"angle": "C5-C6-C7", "value_degrees": 120.9}
{"angle": "C6-C7-C8", "value_degrees": 120.2}
{"angle": "C7-C8-C9", "value_degrees": 120.0}
{"angle": "C8-C9-C10", "value_degrees": 120.8}
{"angle": "C9-C10-C11", "value_degrees": 121.7}
{"angle": "C9-C10-C5", "value_degrees": 119.3}

### CC(C)(C)[C@@H](N)Cc1ccccc1

{"bond": "C1-C2", "length_angstrom": 1.527}
{"bond": "C2-C3", "length_angstrom": 1.530}
{"bond": "C2-C4", "length_angstrom": 1.528}
{"bond": "C2-C5", "length_angstrom": 1.545}
{"bond": "C5-N6", "length_angstrom": 1.464}
{"bond": "C5-C7", "length_angstrom": 1.532}
{"bond": "C7-C8", "length_angstrom": 1.505}
{"bond": "C8:C9", "length_angstrom": 1.394}
{"bond": "C9:C10", "length_angstrom": 1.392}
{"bond": "C10:C11", "length_angstrom": 1.389}
{"bond": "C11:C12", "length_angstrom": 1.392}
{"bond": "C12:C13", "length_angstrom": 1.389}
{"bond": "C13:C8", "length_angstrom": 1.397}

{"angle": "C1-C2-C3", "value_degrees": 109.0}
{"angle": "C1-C2-C4", "value_degrees": 109.7}
{"angle": "C1-C2-C5", "value_degrees": 111.7}
{"angle": "C3-C2-C4", "value_degrees": 107.9}
{"angle": "C3-C2-C5", "value_degrees": 108.7}
{"angle": "C4-C2-C5", "value_degrees": 109.7}
{"angle": "C2-C5-N6", "value_degrees": 110.5}
{"angle": "C2-C5-C7", "value_degrees": 113.7}
{"angle": "N6-C5-C7", "value_degrees": 107.6}
{"angle": "C5-C7-C8", "value_degrees": 111.9}
{"angle": "C7-C8-C9", "value_degrees": 121.3}
{"angle": "C7-C8-C13", "value_degrees": 120.3}
{"angle": "C9-C8-C13", "value_degrees": 118.4}
{"angle": "C8-C9-C10", "value_degrees": 120.9}

### C/N=C(\CCl)NC(C)=O

{"bond": "C1-N2", "length_angstrom": 1.454}
{"bond": "N2=C3", "length_angstrom": 1.271}
{"bond": "C3-C4", "length_angstrom": 1.500}
{"bond": "C4-Cl5", "length_angstrom": 1.788}
{"bond": "C3-N6", "length_angstrom": 1.401}
{"bond": "N6-C7", "length_angstrom": 1.376}
{"bond": "C7-C8", "length_angstrom": 1.509}
{"bond": "C7=O9", "length_angstrom": 1.214}

{"angle": "C1-N2-C3", "value_degrees": 119.1}
{"angle": "N2-C3-C4", "value_degrees": 126.3}
{"angle": "N2-C3-N6", "value_degrees": 115.3}
{"angle": "C4-C3-N6", "value_degrees": 118.3}
{"angle": "C3-C4-Cl5", "value_degrees": 109.0}
{"angle": "C3-N6-C7", "value_degrees": 130.1}
{"angle": "N6-C7-C8", "value_degrees": 113.7}
{"angle": "N6-C7-O9", "value_degrees": 124.3}
{"angle": "C8-C7-O9", "value_degrees": 122.0}